# Reaction enthalpies from bond strengths (calculated, isolated molecules, 298.15 K, bond dissociation enthalpies in kJ/mol, machine-learned potential, ±1.9 kJ/mol)

C=C(C)C(C)N=O + methane (C) → CN=O + C=C(C)CC: ΔH 22 kJ/mol
  broken: N-C in C=C(C)C(C)N=O 112, C-H in methane (C) 438
  formed: N-C in CN=O 166, C-H in C=C(C)CC 362